A distorted molecule: computed positions (Å) and forces (kJ/mol/Å, ±0.9); atoms in the order of the SMILES, hydrogens last

**C#C[C@H]1CC[C@H](F)C1**

Energy above the relaxed shape: 343.7 kJ/mol

atom x y z Fx Fy Fz
C1 0.855 -1.360 -2.485 595.7 -1281.9 -1164.8
C2 0.511 -0.622 -1.791 -727.4 1616.2 1452.5
C3 -0.064 0.524 -0.772 413.4 137.6 -780.9
C4 -1.268 0.026 -0.232 -43.8 175.5 606.0
C5 -0.649 -0.580 1.089 -298.6 -214.7 -138.8
C6 0.445 0.337 1.447 -209.0 191.1 225.5
F7 -0.223 1.461 2.270 112.6 -162.0 -146.9
C8 1.090 0.948 0.232 -122.6 -415.6 -11.4
H9 1.207 -2.125 -3.065 50.8 -108.9 -108.1
H10 -0.235 1.466 -1.473 26.0 -190.9 107.1
H11 -1.825 0.871 0.161 -19.5 48.9 2.3
H12 -2.014 -0.536 -0.631 -108.3 -194.0 -206.7
H13 -1.429 -0.846 1.860 99.6 88.4 -37.0
H14 -0.344 -1.603 0.768 76.2 65.4 35.8
H15 0.940 -0.208 2.168 213.5 -24.9 149.4
H16 2.022 0.327 0.012 -103.6 135.6 9.9
H17 1.197 1.982 0.327 45.0 134.4 6.0